**Geometry and vibrations of COC(=O)c1cc(C[C@@H]2CC[C@@H]3CCC[C@@H]3N2)ccc1SC, C18H25NO2S (computed, isolated molecules, Å, at the energy minimum)**

Vibrational wavenumbers, cm⁻¹: 16, 25, 33, 43, 65, 77, 92, 108, 109, 141, 155, 164, 184, 202, 218, 236, 247, 268, 311, 318, 346, 359, 375, 397, 407, 431, 442, 466, 501, 547, 578, 611, 649, 668, 679, 699, 740, 748, 772, 795, 803, 813, 832, 847, 855, 897, 903, 911, 918, 929, 946, 954, 974, 978, 987, 996, 1009, 1018, 1036, 1060, 1068, 1074, 1086, 1096, 1121, 1145, 1155, 1165, 1185, 1189, 1202, 1219, 1225, 1232, 1242, 1248, 1259, 1278, 1290, 1297, 1304, 1317, 1326, 1330, 1336, 1342, 1350, 1362, 1366, 1372, 1391, 1398, 1401, 1432, 1469, 1477, 1482, 1485, 1489, 1496, 1496, 1498, 1504, 1508, 1511, 1514, 1526, 1601, 1645, 1782, 3004, 3014, 3022, 3027, 3039, 3043, 3045, 3051, 3054, 3057, 3061, 3064, 3072, 3088, 3097, 3104, 3113, 3141, 3146, 3164, 3172, 3178, 3194, 3200, 3486
Zero-point energy: 1064 kJ/mol
Entropy at 298.15 K (vibrations below 60 cm^-1 counted as 60): 638.1 J/(mol K)
Rotational constants (GHz): 0.386, 0.174, 0.150

47
COC(=O)c1cc(C[C@@H]2CC[C@@H]3CCC[C@@H]3N2)ccc1SC
C 0.2028 -0.0501 3.2976
C 1.7201 -3.1132 -3.2497
H -2.1379 2.9180 -1.1026
S 0.8347 -1.9408 -4.2962
H 2.0367 3.5792 1.3324
C -0.0356 -0.9156 -3.1534
H 3.0748 0.9836 2.3297
H 0.7883 2.2437 -0.3337
C -1.3318 0.9844 -1.4940
O -1.1209 -3.6657 -2.5110
H 2.0662 -2.6166 -2.3456
C 1.4224 -0.4674 2.4556
C -1.4600 -4.2928 -0.0041
H -0.6096 -0.7750 3.2680
H 1.5154 2.3028 3.4689
H 1.1076 -1.0782 1.6078
C -1.0225 -2.7663 -1.7152
C 0.0312 0.4553 -3.4228
C 2.0562 0.8578 1.9654
C 1.1453 1.9863 2.4895
H 2.1208 -1.0715 3.0316
C 1.0402 3.2121 1.5875
H 0.5428 4.0142 2.1409
H -2.3844 -4.6170 -0.4745
C -0.7863 -1.3330 -2.0424
H -0.8440 1.8698 3.3876
H -1.6700 2.9993 1.2884
C 0.2376 2.9234 0.3222
H 2.5844 -3.4287 -3.8295
H -2.9256 1.6086 -0.2201
H 0.6209 0.7848 -4.2671
O -1.1496 -2.9490 -0.3872
H 1.1045 -3.9720 -3.0049
H 0.4958 0.0913 4.3388
N -0.9582 1.0770 1.4751
H -0.5311 2.4378 -2.8573
C -0.6117 1.3846 -2.6196
H -0.4743 0.3797 0.9179
H -0.6577 -4.9647 -0.2984
C -1.4087 -0.3797 -1.2299
C -0.2073 1.2934 2.7116
C -1.9618 1.9851 -0.5642
C -1.1063 2.2888 0.6728
H -1.9798 -0.7209 -0.3779
H 2.1090 0.8779 0.8763
H 0.0814 3.8486 -0.2387
H -1.5639 -4.2689 1.0744